Vibrations, calculated (isolated molecules, harmonic):

NC(=O)/C=C/C=C\C=C\OC(F)(F)F, C8H8F3NO2

Vibrational wavenumbers, cm⁻¹: 13, 34, 42, 60, 68, 107, 124, 140, 175, 185, 257, 289, 330, 394, 434, 457, 476, 486, 568, 620, 625, 642, 672, 710, 721, 789, 840, 876, 904, 930, 934, 986, 1018, 1048, 1090, 1166, 1179, 1211, 1233, 1251, 1275, 1298, 1324, 1333, 1367, 1381, 1462, 1624, 1632, 1680, 1711, 1757, 3155, 3160, 3174, 3183, 3205, 3210, 3615, 3757
Zero-point energy: 4.240 eV
Entropy at 298.15 K (vibrations below 60 cm^-1 counted as 60): 517.0 J/(mol K)
Rotational constants (GHz): 1.932, 0.172, 0.162

Cc1nnc(C=O)cc1NO, C6H7N3O2

Vibrational wavenumbers, cm⁻¹: 81, 126, 150, 170, 175, 201, 244, 314, 343, 375, 431, 453, 495, 563, 612, 650, 716, 763, 794, 835, 924, 994, 1022, 1031, 1056, 1060, 1155, 1169, 1226, 1303, 1382, 1397, 1407, 1434, 1451, 1482, 1494, 1505, 1598, 1644, 1762, 2997, 3029, 3094, 3161, 3238, 3536, 3815
Zero-point energy: 3.649 eV
Entropy at 298.15 K (vibrations below 60 cm^-1 counted as 60): 412.5 J/(mol K)
Rotational constants (GHz): 1.617, 0.900, 0.582

CC(C)(C)[C@@H]1CC(=O)N(Cl)C1, C8H14ClNO

Vibrational wavenumbers, cm⁻¹: 52, 67, 120, 167, 175, 229, 238, 266, 270, 296, 308, 326, 375, 403, 479, 507, 534, 592, 621, 729, 792, 871, 920, 950, 952, 960, 976, 1005, 1031, 1040, 1085, 1128, 1182, 1188, 1219, 1242, 1261, 1267, 1280, 1307, 1362, 1369, 1402, 1405, 1408, 1434, 1470, 1490, 1491, 1494, 1515, 1517, 1525, 1536, 1802, 3025, 3026, 3028, 3036, 3039, 3067, 3101, 3104, 3105, 3107, 3112, 3116, 3119, 3136
Zero-point energy: 5.812 eV
Entropy at 298.15 K (vibrations below 60 cm^-1 counted as 60): 447.1 J/(mol K)
Rotational constants (GHz): 1.836, 0.552, 0.474